Enthalpies of isomers (calculated, gas phase, 298.15 K)

C9H11NO3 (±0.01 eV)

isomer	relative enthalpy (eV)
CC#CCC(=O)O/N=C\CC(C)=O	0.000
CC#CCC(=O)O/N=C/CC(C)=O	0.039

C10H11NO2 (±0.01 eV)

isomer	relative enthalpy (eV)
COC(=O)/C=C/C=C/C=C/CC#N	0.000
COC(=O)/C=C/C=C\C=C\CC#N	0.086
COC(=O)/C=C/C=C/C=C\CC#N	0.100
COC(=O)/C=C/C=C\C=C/CC#N	0.175

C14H16O2 (±0.03 eV)

isomer	relative enthalpy (eV)
Cc1ccc(/C=C/[C@H]2C[C@@H]2CC(=O)O)cc1	0.000
Cc1ccc(C[C@H](CO)c2ccco2)cc1	0.062
COC(=O)/C=C(/c1ccc(C)cc1)C1CC1	0.485
C=C(C)C(=C)CO/C=C\Oc1ccccc1	2.007
C=CC(C=C)O/C=C\c1ccc(OC)cc1	2.079

C6H8F3NS2 (±0.01 eV)

isomer	relative enthalpy (eV)
FC(F)(F)[C@]12SCC[C@H]1NCS2	0.000
FC(F)(F)[C@]12SCC[C@@H]1NCS2	0.447

C7H12O3 (±0.02 eV)

isomer	relative enthalpy (eV)
CCC[C@H](CC=O)C(=O)O	0.000
CC(C)/C=C(\O)CC(=O)O	0.103
CC(C)OC(=O)C[C@H]1CO1	1.179
C=C[C@H](O)C(=O)CCCO	1.321
C=C[C@H](O)OC/C=C/CO	2.232
C#CCCOCOCCO	3.153

C16H21BrN2O4 (±0.014 eV)

isomer	relative enthalpy (eV)
C#C[C@H]1O[C@H]2CNC[C@@]2(Br)[C@H](C#N)[C@@H]1[C@@H](O)[C@@H]1CCCOOC1	0.000
C#C[C@H]1O[C@H]2CNC[C@@]2(Br)[C@H](C#N)[C@H]1[C@H](O)[C@H]1CCCOOC1	0.053
C#C[C@H]1O[C@H]2CNC[C@@]2(Br)[C@@H](C#N)[C@H]1[C@@H](O)[C@H]1CCCOOC1	0.064
C#C[C@H]1O[C@H]2CNC[C@@]2(Br)[C@H](C#N)[C@H]1[C@@H](O)[C@H]1CCCOOC1	0.107

C10H16N4O2 (±0.011 eV)

isomer	relative enthalpy (eV)
C=C[C@H]1COCCC[C@@H]1[C@@H](O)n1ncnn1	0.000
C=C[C@H]1COCCC[C@@H]1[C@H](O)n1ncnn1	0.009
C=C[C@H]1COCCC[C@H]1[C@@H](O)n1ncnn1	0.023
C=C[C@H]1COCCC[C@H]1[C@H](O)n1ncnn1	0.041

C6H6ClNO2 (±0.02 eV)

isomer	relative enthalpy (eV)
O=C(O)c1ccc(CCl)[nH]1	0.000
O=C(O)Cc1ccc(Cl)[nH]1	0.261
COC(=O)c1ccc(Cl)[nH]1	0.587
NC(=O)c1ccc(CCl)o1	0.599
COC(=O)c1cc[nH]c1Cl	0.734
CC(=O)Oc1ccc(Cl)[nH]1	0.814
C=C/C=C(\C(N)=O)C(=O)Cl	0.911
CC(=O)Nc1ccc(Cl)o1	0.999
O=C(CCl)c1c[nH]c(O)c1	1.008
CC(=O)Nc1cocc1Cl	1.028
N#CCC(=O)CC(=O)CCl	1.197
CC(=O)Cc1cc(Cl)no1	2.220